Conformers, calculated (isolated molecules, atoms numbered as in the SMILES, hydrogens last, ±0.004 eV)

N#CCC(O)(O)c1ccc(N)cc1:

conformer: shape, ΔE (eV)
- 1: C2-C3-C4-O5 -65°; C3-C4-O5-H16 -177°; C3-C4-O6-H17 -59°; C3-C4-C7-C8 77°; C9-C10-N11-H20 26°, 0.000
- 2: C2-C3-C4-O5 177°; C3-C4-O5-H16 173°; C3-C4-O6-H17 58°; C3-C4-C7-C8 96°; C9-C10-N11-H20 -157°, 0.044
- 3: C2-C3-C4-O5 62°; C3-C4-O5-H16 -170°; C3-C4-O6-H17 -67°; C3-C4-C7-C8 -96°; C9-C10-N11-H20 -26°, 0.053
- 4: C2-C3-C4-O5 179°; C3-C4-O5-H16 -176°; C3-C4-O6-H17 158°; C3-C4-C7-C8 91°; C9-C10-N11-H20 -26°, 0.080
- 5: C2-C3-C4-O5 -60°; C3-C4-O5-H16 -172°; C3-C4-O6-H17 170°; C3-C4-C7-C8 89°; C9-C10-N11-H20 -26°, 0.155

CC(=O)OCC(=O)Nc1cccc(C#N)c1:

- 1: C1-C2-O4-C5 174°; C2-O4-C5-C6 88°; O4-C5-C6-O7 112°; C5-C6-N8-C9 177°; C6-N8-C9-C10 1°; hydrogen bond N8-H···O3 1.97 Å, 0.000
- 2: C1-C2-O4-C5 174°; C2-O4-C5-C6 88°; O4-C5-C6-O7 112°; C5-C6-N8-C9 178°; C6-N8-C9-C10 180°; hydrogen bond N8-H···O3 1.97 Å, 0.007
- 3: C1-C2-O4-C5 180°; C2-O4-C5-C6 180°; O4-C5-C6-O7 180°; C5-C6-N8-C9 -180°; C6-N8-C9-C10 180°, 0.033
- 4: C1-C2-O4-C5 -177°; C2-O4-C5-C6 -84°; O4-C5-C6-O7 168°; C5-C6-N8-C9 -179°; C6-N8-C9-C10 -5°, 0.046

Cn1nc(F)c(F)c1/C(CN)=N/c1cccc(C(N)=O)c1:

- 1: C6-C8-C9-C10 1°; C8-C9-C10-N11 -81°; C9-C10-N11-H27 176°; C9-N12-C13-C14 130°; C16-C17-C18-N19 -167°, 0.000
- 2: C6-C8-C9-C10 -8°; C8-C9-C10-N11 -72°; C9-C10-N11-H27 149°; C9-N12-C13-C14 121°; C16-C17-C18-N19 23°, 0.025
- 3: C6-C8-C9-C10 1°; C8-C9-C10-N11 75°; C9-C10-N11-H27 55°; C9-N12-C13-C14 80°; C16-C17-C18-N19 -160°, 0.063
- 4: C6-C8-C9-C10 5°; C8-C9-C10-N11 72°; C9-C10-N11-H27 -67°; C9-N12-C13-C14 -86°; C16-C17-C18-N19 160°, 0.074
- 5: C6-C8-C9-C10 17°; C8-C9-C10-N11 61°; C9-C10-N11-H27 157°; C9-N12-C13-C14 115°; C16-C17-C18-N19 -17°, 0.088

O=C(O)OCCc1cccc2nnccc12:

- 1: O1-C2-O3-H17 0°; O1-C2-O4-C5 0°; C2-O4-C5-C6 -80°; O4-C5-C6-C7 176°; C5-C6-C7-C8 101°, 0.000
- 2: O1-C2-O3-H17 0°; O1-C2-O4-C5 -1°; C2-O4-C5-C6 -80°; O4-C5-C6-C7 -177°; C5-C6-C7-C8 -96°, 0.066
- 3: O1-C2-O3-H17 0°; O1-C2-O4-C5 0°; C2-O4-C5-C6 174°; O4-C5-C6-C7 -68°; C5-C6-C7-C8 -90°, 0.087
- 4: O1-C2-O3-H17 0°; O1-C2-O4-C5 0°; C2-O4-C5-C6 175°; O4-C5-C6-C7 -66°; C5-C6-C7-C8 97°, 0.090

C#Cc1nnnc(O)c1NC:

- 1: N6-C7-O8-H13 0°; C7-C9-N10-C11 167°, 0.000
- 2: N6-C7-O8-H13 -167°; C7-C9-N10-C11 77°, 0.251

CC(=O)CC(=O)c1cccc(F)c1:

- 1: C1-C2-C4-C5 -74°; C2-C4-C5-O6 95°; C4-C5-C7-C8 8°, 0.000
- 2: C1-C2-C4-C5 -56°; C2-C4-C5-O6 103°; C4-C5-C7-C8 3°, 0.011
- 3: C1-C2-C4-C5 -78°; C2-C4-C5-O6 92°; C4-C5-C7-C8 -169°, 0.012
- 4: C1-C2-C4-C5 -76°; C2-C4-C5-O6 6°; C4-C5-C7-C8 -1°, 0.054